## Bonds broken and formed (calculated, isolated molecules, 298.15 K, bond dissociation enthalpies in kJ/mol, from a machine-learned potential, ±1.8 kJ/mol)

CC(C)N=O + S (hydrogen sulfide) → CS (methanethiol) + CCN=O: ΔH 29.8 kJ/mol
  broken: C-C in CC(C)N=O 250.4, S-H in S (hydrogen sulfide) 380.5
  formed: C-S in CS (methanethiol) 311.1, C-H in CCN=O 290.0